Conformers (calculated, isolated molecules, atoms numbered as in the SMILES, hydrogens last, from a machine-learned potential, ±0.004 eV):

CO[C@H](N)[C@@H]1CCC[C@H](O)S1

conformer	shape	energy above the lowest (eV)
1	C1-O2-C3-N4 -174°; O2-C3-N4-H16 -66°; O2-C3-C5-C6 177°; C8-C9-O10-H26 179°; C3 on C5 equatorial; O10 on C9 equatorial	0.000
2	C1-O2-C3-N4 -70°; O2-C3-N4-H16 -57°; O2-C3-C5-C6 -66°; C8-C9-O10-H26 180°; C3 on C5 equatorial; O10 on C9 equatorial	0.018
3	C1-O2-C3-N4 60°; O2-C3-N4-H16 -164°; O2-C3-C5-C6 -51°; C8-C9-O10-H26 177°; C3 on C5 equatorial; O10 on C9 equatorial	0.048
4	C1-O2-C3-N4 70°; O2-C3-N4-H16 -60°; O2-C3-C5-C6 -143°; C8-C9-O10-H26 -110°; hydrogen bond O10-H···N4 1.95 Å	0.050
5	C1-O2-C3-N4 -67°; O2-C3-N4-H16 161°; O2-C3-C5-C6 -62°; C8-C9-O10-H26 53°; C3 on C5 equatorial; O10 on C9 equatorial	0.102

CO[C@H](N)[C@@H]1CCC[C@@H](O)S1

conformer	shape	energy above the lowest (eV)
1	C1-O2-C3-N4 -172°; O2-C3-N4-H16 -66°; O2-C3-C5-C6 178°; C8-C9-O10-H26 173°; C3 on C5 equatorial; O10 on C9 axial	0.000
2	C1-O2-C3-N4 -67°; O2-C3-N4-H16 162°; O2-C3-C5-C6 -62°; C8-C9-O10-H26 171°; C3 on C5 equatorial; O10 on C9 axial	0.012
3	C1-O2-C3-N4 -67°; O2-C3-N4-H16 -58°; O2-C3-C5-C6 -173°; C8-C9-O10-H26 169°; C3 on C5 equatorial; O10 on C9 axial	0.016
4	C1-O2-C3-N4 -71°; O2-C3-N4-H16 -56°; O2-C3-C5-C6 -63°; C8-C9-O10-H26 170°; C3 on C5 equatorial; O10 on C9 axial	0.021
5	C1-O2-C3-N4 61°; O2-C3-N4-H16 -164°; O2-C3-C5-C6 -51°; C8-C9-O10-H26 173°; C3 on C5 equatorial; O10 on C9 axial	0.063

CO[C@H](N)/C=C/c1ccc(N(C)/C=C\B(O)O)nc1

conformer	shape	energy above the lowest (eV)
1	C1-O2-C3-N4 -70°; O2-C3-N4-H24 64°; O2-C3-C5-C6 -3°; C5-C6-C7-C8 -2°; C9-C10-N11-C12 -7°	0.000
2	C1-O2-C3-N4 -167°; O2-C3-N4-H24 -63°; O2-C3-C5-C6 -111°; C5-C6-C7-C8 -162°; C9-C10-N11-C12 -7°	0.099
3	C1-O2-C3-N4 -167°; O2-C3-N4-H24 -55°; O2-C3-C5-C6 -124°; C5-C6-C7-C8 -163°; C9-C10-N11-C12 -176°	0.148

CO[C@H](N)C[C@@H]1SC[C@H](CNO)N1C(C)=O

conformer	shape	energy above the lowest (eV)
1	C1-O2-C3-N4 -60°; O2-C3-N4-H21 -85°; O2-C3-C5-C6 -152°; C3-C5-C6-S7 166°; C8-C9-C10-N11 -89°; hydrogen bond O12-H···O2 1.92 Å	0.000
2	C1-O2-C3-N4 -70°; O2-C3-N4-H21 -53°; O2-C3-C5-C6 -54°; C3-C5-C6-S7 -65°; C8-C9-C10-N11 -67°	0.040
3	C1-O2-C3-N4 -71°; O2-C3-N4-H21 59°; O2-C3-C5-C6 -140°; C3-C5-C6-S7 63°; C8-C9-C10-N11 -67°; hydrogen bond O12-H···N4 1.83 Å	0.042
4	C1-O2-C3-N4 -67°; O2-C3-N4-H21 160°; O2-C3-C5-C6 -60°; C3-C5-C6-S7 -65°; C8-C9-C10-N11 66°	0.178
5	C1-O2-C3-N4 -63°; O2-C3-N4-H21 -52°; O2-C3-C5-C6 81°; C3-C5-C6-S7 -49°; C8-C9-C10-N11 -33°	0.210

CO[C@H](N)C[C@@H]1SC[C@@H](CNO)N1C(C)=O

conformer	shape	energy above the lowest (eV)
1	C1-O2-C3-N4 -159°; O2-C3-N4-H21 57°; O2-C3-C5-C6 -171°; C3-C5-C6-S7 -180°; C8-C9-C10-N11 -179°; hydrogen bond N11-H···O16 2.13 Å	0.000
2	C1-O2-C3-N4 -74°; O2-C3-N4-H21 -52°; O2-C3-C5-C6 -76°; C3-C5-C6-S7 176°; C8-C9-C10-N11 -78°	0.009
3	C1-O2-C3-N4 -162°; O2-C3-N4-H21 54°; O2-C3-C5-C6 179°; C3-C5-C6-S7 -90°; C8-C9-C10-N11 -79°	0.011
4	C1-O2-C3-N4 -70°; O2-C3-N4-H21 -58°; O2-C3-C5-C6 177°; C3-C5-C6-S7 -90°; C8-C9-C10-N11 -96°	0.034
5	C1-O2-C3-N4 -163°; O2-C3-N4-H21 -65°; O2-C3-C5-C6 178°; C3-C5-C6-S7 -90°; C8-C9-C10-N11 -74°	0.063

CO[C@H](N)N(C(=O)c1nsnc1C)c1cn[nH]c1

conformer	shape	energy above the lowest (eV)
1	C1-O2-C3-N4 -172°; O2-C3-N4-H23 64°; O2-C3-N5-C6 -113°; C3-N5-C6-O7 -5°; N5-C6-C8-N9 -50°	0.000
2	C1-O2-C3-N4 -172°; O2-C3-N4-H23 -68°; O2-C3-N5-C6 -132°; C3-N5-C6-O7 172°; N5-C6-C8-N9 -46°	0.066
3	C1-O2-C3-N4 -170°; O2-C3-N4-H23 56°; O2-C3-N5-C6 -134°; C3-N5-C6-O7 -164°; N5-C6-C8-N9 49°	0.072
4	C1-O2-C3-N4 -172°; O2-C3-N4-H23 173°; O2-C3-N5-C6 -116°; C3-N5-C6-O7 -13°; N5-C6-C8-N9 -50°	0.091
5	C1-O2-C3-N4 -62°; O2-C3-N4-H23 -71°; O2-C3-N5-C6 39°; C3-N5-C6-O7 -168°; N5-C6-C8-N9 59°; hydrogen bond N4-H···N9 2.18 Å	0.120